Calculated geometry and vibrations of C#C/C=C/C=C\C=C\N(C)C, C10H13N (gas phase, Å, at the energy minimum):

Vibrational wavenumbers, cm⁻¹: 43, 53, 95, 129, 134, 166, 189, 220, 226, 245, 307, 329, 364, 416, 445, 527, 536, 558, 598, 651, 673, 774, 833, 856, 882, 940, 974, 1002, 1026, 1057, 1087, 1122, 1129, 1170, 1181, 1234, 1262, 1289, 1317, 1347, 1355, 1394, 1449, 1458, 1475, 1493, 1498, 1516, 1529, 1616, 1655, 1684, 2147, 2982, 2989, 3088, 3090, 3133, 3136, 3143, 3158, 3162, 3168, 3177, 3203, 3462
Zero-point energy: 529.6 kJ/mol
Entropy at 298.15 K (vibrations below 60 cm^-1 counted as 60): 464.8 J/(mol K)
Rotational constants (GHz): 2.552, 0.347, 0.308

24
C10H13N
H 4.15 -1.47 0.73
C -3.00 1.96 -1.68
H 1.50 1.35 -1.70
H 3.66 -2.34 2.19
H -2.01 0.72 -0.31
C 3.33 -2.02 1.20
C 0.57 1.07 -1.21
H 1.43 -2.27 2.90
C -1.89 1.39 -1.16
H -6.40 1.36 -0.36
H 0.39 -0.94 2.38
C -5.42 1.54 -0.74
H 2.78 -0.02 -0.29
H 3.12 -2.91 0.60
C 1.90 -0.33 0.26
H -2.92 2.62 -2.52
H 0.48 -2.42 1.41
C -4.31 1.72 -1.16
N 2.18 -1.15 1.33
C 0.69 0.14 -0.12
C 1.06 -1.73 2.03
C -0.57 1.62 -1.68
H -0.50 2.31 -2.52
H -0.20 -0.19 0.40